## Reaction energies (calculated, isolated molecules, 298.15 K, ±0.03 eV)

reaction,type,heat of reaction (eV),ΔG (eV)
CCC(N)CC + chlorine (ClCl) ⇌ CCC(N)(Cl)CC + hydrogen chloride (Cl),chlorination of a saturated carbon,-1.642,-1.594
CCC(N)CC + chlorine (ClCl) ⇌ CCC(N)C(C)Cl + hydrogen chloride (Cl),chlorination of a saturated carbon,-1.391,-1.358
CC(=O)NCCBr ⇌ C=CNC(C)=O + hydrogen bromide (Br),loss of hydrogen bromide,0.634,0.177
CC(=O)NCCBr + methane (C) ⇌ bromoethane (CCBr) + N-methylacetamide (CNC(C)=O),exchange of groups with methane,0.234,0.105
CS(=O)(=O)N1CCCO1 + chlorine (ClCl) ⇌ O=S(=O)(CCl)N1CCCO1 + hydrogen chloride (Cl),chlorination of a saturated carbon,-0.939,-0.906
CS(=O)(=O)N1CCCO1 + chlorine (ClCl) ⇌ CS(=O)(=O)N1OCCC1Cl + hydrogen chloride (Cl),chlorination of a saturated carbon,-1.271,-1.235
CC(F)c1ccco1 + chlorine (ClCl) ⇌ CC(F)c1occc1Cl + hydrogen chloride (Cl),chlorination of the aromatic ring,-1.139,-1.117
CC(F)c1ccco1 + chlorine (ClCl) ⇌ CC(F)c1cc(Cl)co1 + hydrogen chloride (Cl),chlorination of the aromatic ring,-1.117,-1.096
C=Cc1ccoc1NN + hydrogen bromide (Br) ⇌ NNc1occc1CCBr,addition of hydrogen bromide to the C=C bond,-0.630,-0.151
C=Cc1ccoc1NN + hydrogen ([H][H]) ⇌ CCc1ccoc1NN,hydrogenation of the C=C bond,-1.188,-0.818
CSCC(C)CC1CC1 + hydrogen peroxide (OO) ⇌ CC(CC1CC1)CS(C)=O + water (O),oxidation of the sulfur atom with hydrogen peroxide,-2.285,-2.215
CSCC(C)CC1CC1 + chlorine (ClCl) ⇌ CSCC(CCl)CC1CC1 + hydrogen chloride (Cl),chlorination of a saturated carbon,-1.288,-1.249